Bonds broken and formed (computed, gas phase, 298.15 K, bond dissociation enthalpies in kJ/mol, ±2 kJ/mol)

CC1CCN(N(C)C)C(=O)C1 + Cl (hydrogen chloride) → CN(C)N1CCC(Cl)CC1=O + C (methane): ΔH 11.6 kJ/mol
  broken: C-C in CC1CCN(N(C)C)C(=O)C1 374.7, Cl-H in Cl (hydrogen chloride) 431.1
  formed: C-Cl in CN(C)N1CCC(Cl)CC1=O 356.2, C-H in C (methane) 438.0

CC1CCN(N)C(=O)C1 + N (ammonia) → NC1CCN(N)C(=O)C1 + C (methane): ΔH 22.6 kJ/mol
  broken: C-C in CC1CCN(N)C(=O)C1 374.5, N-H in N (ammonia) 448.6
  formed: C-N in NC1CCN(N)C(=O)C1 362.5, C-H in C (methane) 438.0